Bonds broken and formed (calculated, gas phase, 298.15 K, bond dissociation enthalpies in kJ/mol, from a machine-learned potential, ±2 kJ/mol):

CC(=O)NCS(=O)(=O)NCO + water (O) → acetic acid (CC(=O)O) + NCS(=O)(=O)NCO: ΔH 18.7 kJ/mol
  broken: C-N in CC(=O)NCS(=O)(=O)NCO 415.0, O-H in water (O) 496.4
  formed: C-O in acetic acid (CC(=O)O) 457.5, N-H in NCS(=O)(=O)NCO 435.2

NC(=O)CNC(=O)NCF + chlorine (ClCl) → NC(=O)C(Cl)NC(=O)NCF + hydrogen chloride (Cl): ΔH -120.9 kJ/mol
  broken: C-H in NC(=O)CNC(=O)NCF 354.2, Cl-Cl in chlorine (ClCl) 242.0
  formed: C-Cl in NC(=O)C(Cl)NC(=O)NCF 286.0, H-Cl in hydrogen chloride (Cl) 431.1